# Effects of one substituent, computed (isolated molecules, 298.15 K, ±0.02 eV)

## Bond dissociation enthalpy

substituent: molecule | product | bond dissociation enthalpy (eV)
phenyl: CC(=O)NN1CCN(c2ccccc2)CC1 | CC(=O)NN1C[CH]N(c2ccccc2)CC1 + [H] | 3.960
methyl: CC(=O)NN1CCN(C)CC1 | CC(=O)NN1C[CH]N(C)CC1 + [H] | 4.033
H: CC(=O)NN1CCNCC1 | CC(=O)NN1C[CH]NCC1 + [H] | 4.043
vinyl: C=CN1CCN(NC(C)=O)CC1 | C=CN1[CH]CN(NC(C)=O)CC1 + [H] | 4.043
isopropyl: CC(=O)NN1CCN(C(C)C)CC1 | CC(=O)NN1C[CH]N(C(C)C)CC1 + [H] | 4.058
methylthio: CSN1CCN(NC(C)=O)CC1 | CSN1[CH]CN(NC(C)=O)CC1 + [H] | 4.072
amino: CC(=O)NN1CCN(N)CC1 | CC(=O)NN1C[CH]N(N)CC1 + [H] | 4.076
nitro: CC(=O)NN1CCN([N+](=O)[O-])CC1 | CC(=O)NN1C[CH]N([N+](=O)[O-])CC1 + [H] | 4.079
carbamoyl: CC(=O)NN1CCN(C(N)=O)CC1 | CC(=O)NN1C[CH]N(C(N)=O)CC1 + [H] | 4.087
acetamido: CC(=O)NN1CCN(NC(C)=O)CC1 | CC(=O)NN1[CH]CN(NC(C)=O)CC1 + [H] | 4.104
formyl: CC(=O)NN1CCN(C=O)CC1 | CC(=O)NN1C[CH]N(C=O)CC1 + [H] | 4.132
trifluoromethyl: CC(=O)NN1CCN(C(F)(F)F)CC1 | CC(=O)NN1C[CH]N(C(F)(F)F)CC1 + [H] | 4.178

tert-butyl: CC(C)CNC(=O)C(N)C(C)(C)C | CC(C)C[NH] + CC(C)(C)C(N)[C]=O | 4.229
methyl: CC(C)CNC(=O)C(C)N | CC(C)C[NH] + CC(N)[C]=O | 4.256
cyclopropyl: CC(C)CNC(=O)C(N)C1CC1 | CC(C)C[NH] + NC([C]=O)C1CC1 | 4.295
fluoro: CC(C)CNC(=O)C(N)F | CC(C)C[NH] + NC(F)[C]=O | 4.302
trifluoromethyl: CC(C)CNC(=O)C(N)C(F)(F)F | CC(C)C[NH] + NC([C]=O)C(F)(F)F | 4.324
methylthio: CSC(N)C(=O)NCC(C)C | CSC(N)[C]=O + CC(C)C[NH] | 4.333
aminomethyl: CC(C)CNC(=O)C(N)CN | CC(C)C[NH] + NCC(N)[C]=O | 4.334
phenyl: CC(C)CNC(=O)C(N)c1ccccc1 | CC(C)C[NH] + NC([C]=O)c1ccccc1 | 4.339
amino: CC(C)CNC(=O)C(N)N | CC(C)C[NH] + NC(N)[C]=O | 4.341
cyano: CC(C)CNC(=O)C(N)C#N | CC(C)C[NH] + N#CC(N)[C]=O | 4.373
acetoxy: CC(=O)OC(N)C(=O)NCC(C)C | CC(=O)OC(N)[C]=O + CC(C)C[NH] | 4.386
acetamido: CC(=O)NC(N)C(=O)NCC(C)C | CC(=O)NC(N)[C]=O + CC(C)C[NH] | 4.528

## Deprotonation enthalpy

substituent: molecule | product | deprotonation enthalpy (eV)
carboxy: O=CCCC(=O)C(=O)O | O=CC[CH-]C(=O)C(=O)O | 14.398
methylsulfonyl: CS(=O)(=O)C(=O)CCC=O | CS(=O)(=O)C(=O)[CH-]CC=O | 14.425
acetyl: CC(=O)C(=O)CCC=O | CC(=O)C(=O)[CH-]CC=O | 14.954
silyl: O=CCCC(=O)[SiH3] | O=CC[CH-]C(=O)[SiH3] | 14.961
methoxycarbonyl: COC(=O)C(=O)CCC=O | COC(=O)C(=O)[CH-]CC=O | 14.967
4-chlorophenyl: O=CCCC(=O)c1ccc(Cl)cc1 | O=CC[CH-]C(=O)c1ccc(Cl)cc1 | 15.057
acetoxy: CC(=O)OC(=O)CCC=O | CC(=O)OC(=O)[CH-]CC=O | 15.176
4-methylphenyl: Cc1ccc(C(=O)CCC=O)cc1 | Cc1ccc(C(=O)[CH-]CC=O)cc1 | 15.278
4-methoxyphenyl: COc1ccc(C(=O)CCC=O)cc1 | COc1ccc(C(=O)[CH-]CC=O)cc1 | 15.302
4-aminophenyl: Nc1ccc(C(=O)CCC=O)cc1 | Nc1ccc(C(=O)[CH-]CC=O)cc1 | 15.384
methoxy: COC(=O)CCC=O | COC(=O)[CH-]CC=O | 15.687
amino: NC(=O)CCC=O | NC(=O)[CH-]CC=O | 15.814